Calculated geometry (isolated molecules, Å, at the energy minimum)

21
C9H11Cl
H -2.697 -0.187 2.265
H 2.752 -1.120 -1.392
C -0.509 -0.326 2.662
C 1.808 -0.609 -1.255
H 0.269 0.343 3.000
H 1.995 -0.525 0.825
C -1.751 0.295 2.078
H -1.791 1.374 2.030
C 0.093 0.424 0.242
H -1.059 -1.361 0.791
H -0.850 0.648 -3.103
H -1.610 1.250 -0.889
C -0.763 -0.398 1.186
H -0.619 -1.228 3.245
C 1.389 -0.270 -0.036
H 0.862 -1.214 -3.072
C -0.662 0.740 -1.012
C -0.253 0.404 -2.235
H 0.311 1.367 0.761
Cl 2.055 0.704 -3.602
C 1.028 -0.310 -2.488
SMILES: Cl[C@@H]1C=C[C@@H](C2CC2)C=C1

46
C15H28N2O
H -2.934 2.156 -0.361
C 2.489 -0.353 0.741
H 2.500 -1.157 1.482
H 1.268 -3.124 -3.224
H -1.201 4.509 0.480
H 3.439 0.076 -1.140
N -0.830 1.905 -0.159
H 1.100 0.753 -0.419
H 1.350 -0.836 -2.295
H -1.025 1.917 3.206
H -3.089 2.757 2.114
C -2.088 3.880 0.582
C -2.152 3.309 1.992
H -2.154 4.106 2.737
C -0.107 -0.608 2.381
C -0.971 2.375 2.218
H -0.845 1.155 -0.841
C -1.477 -2.132 -1.390
O -0.845 -1.001 -0.812
C -2.002 2.742 -0.418
H 0.462 -2.141 0.291
H -1.917 3.126 -1.434
H 2.877 0.540 1.231
C 1.346 -1.692 -1.608
C -0.903 1.282 1.154
H -1.504 -2.944 -0.651
H 3.384 -2.240 -2.027
H -1.248 -3.479 -3.043
C -0.752 -2.594 -2.641
H 0.761 -1.206 2.648
H 2.777 -2.831 -0.489
H -0.034 2.931 2.161
H 4.376 -0.979 -0.097
C 0.709 -2.882 -2.318
N 0.261 0.425 1.430
H -0.819 -1.807 -3.395
H -0.893 -1.278 2.002
H -0.478 -0.149 3.296
H -2.500 -1.831 -1.606
H -2.963 4.495 0.367
H -1.822 0.664 1.222
C 2.775 -1.966 -1.162
C 0.490 -1.291 -0.411
C 3.364 -0.761 -0.440
C 1.052 -0.063 0.303
H 0.771 -3.756 -1.661
SMILES: CN([C@H]1CCCCN1)[C@H]1CCC[C@H]2CCCO[C@@H]21

46
C15H28N2O
H -0.066 -2.314 2.661
C 1.943 2.368 -1.533
C 1.153 3.489 -0.869
C 1.210 3.336 0.641
H 3.347 0.017 -1.311
H -2.854 0.506 -1.197
H 2.433 -2.292 -1.378
H 1.848 2.413 -2.620
H 0.092 -0.807 3.578
H -4.433 -1.340 -1.493
C 1.946 -1.458 0.545
H -2.059 -1.867 -1.864
H -1.485 -1.290 2.956
H -2.836 -3.262 -1.136
H 3.009 -1.383 0.798
H 0.802 -1.665 -1.287
H 2.242 3.480 0.989
C 1.832 -1.473 -0.978
C 2.294 -0.145 -1.566
H 3.007 2.484 -1.300
N -0.197 -0.484 1.545
C -0.419 -1.275 2.738
C 1.210 -0.292 1.237
H 0.109 3.446 -1.188
N -2.373 0.016 0.819
C -3.307 0.053 -0.299
H 2.597 1.228 0.755
H -1.980 -2.594 1.099
H -0.639 -2.748 -0.035
O 0.748 2.063 1.056
H -2.090 0.951 1.087
H 0.576 4.066 1.141
H -4.292 -1.774 0.212
H 0.429 0.887 -1.323
H 1.595 -2.399 0.973
C -1.532 -2.166 0.200
H 2.232 -0.159 -2.656
H 1.545 4.468 -1.152
H -4.163 0.667 -0.019
H 1.666 -0.179 2.224
C -2.536 -2.230 -0.947
C 1.539 1.025 0.511
H -0.714 -0.308 -0.437
C -3.750 -1.360 -0.641
C 1.471 1.013 -1.017
C -1.151 -0.712 0.482
SMILES: CN([C@H]1CCCCN1)[C@H]1CCC[C@@H]2CCCO[C@H]21

38
C13H19NO5
H 3.739 -2.299 -0.522
C -0.304 0.852 -0.233
N 2.370 -0.727 -0.753
C 3.661 -1.236 -0.303
O -1.654 1.101 0.073
H -0.591 -5.078 0.016
H -4.097 1.393 -0.699
C -1.088 -4.110 -0.185
H -4.111 3.220 -0.708
H -2.361 1.352 -2.468
C 1.018 -2.747 -0.170
H 3.828 -1.087 0.768
O -2.092 -4.073 -0.855
O 0.160 2.282 1.608
C -2.118 2.293 -0.489
C 0.656 1.803 0.476
H 1.056 -3.026 -1.225
H 1.938 2.514 2.644
O 0.919 -0.766 1.274
C -0.406 -2.914 0.410
C -2.491 2.286 -1.942
H -0.308 -3.093 1.482
H 1.758 -3.335 0.370
H -1.874 -1.363 0.919
H -0.131 0.977 -1.307
O 1.752 2.072 0.044
H 2.357 0.284 -0.713
C -3.554 2.310 -0.866
H 0.517 3.427 3.226
C 0.004 -0.577 0.172
H 1.392 3.950 1.756
C -1.120 -1.583 0.167
H -2.319 3.178 -2.523
H -1.614 -1.583 -0.807
H 4.447 -0.726 -0.853
C 1.272 -1.261 -0.070
C 1.071 3.101 2.354
H -1.680 3.190 -0.067
SMILES: CN[C@]12C[C@H](C=O)C[C@@]1([C@@H](OC1CC1)C(=O)OC)O2

23
C7H10N2O4
O 0.298 1.848 0.060
O -1.900 1.889 -2.386
C 1.170 -2.121 -0.022
H -1.189 -0.842 -2.896
H 1.341 -0.575 -1.945
O -1.605 0.790 0.629
H 0.317 2.286 2.589
O 2.139 -2.354 -0.718
H 0.959 -3.971 0.993
H -1.449 2.141 2.802
N -0.749 -0.174 -2.286
H -0.131 -2.713 1.619
N 0.292 -1.106 -0.289
C -0.655 2.424 2.121
C -0.742 1.591 0.883
C -1.032 1.143 -2.034
C 0.432 -0.270 -1.435
H 1.029 1.822 -1.793
C 0.862 -2.914 1.222
H -0.525 -0.974 0.282
C 0.282 1.272 -1.227
H -0.748 3.474 1.852
H 1.604 -2.667 1.979
SMILES: CC(=O)N[C@H]1NC(=O)[C@H]1OC(C)=O

23
C7H10N2O4
O 0.234 -1.974 -0.894
H -0.397 1.006 -0.899
N -0.916 0.235 0.983
C -1.992 0.975 1.374
C 1.402 0.113 0.033
O 3.107 1.947 0.466
C 1.653 -2.102 -2.841
C 1.135 -1.528 -1.561
H 0.387 2.894 0.839
H -3.969 0.235 1.546
H -2.780 -0.778 2.388
H 1.515 -0.621 0.829
O 1.815 -0.416 -1.207
H 1.762 -1.317 -3.585
O -2.061 2.166 1.124
C 2.003 1.489 0.390
H -3.267 0.794 3.057
H 0.977 -2.873 -3.190
C 0.036 0.826 0.086
H -0.968 -0.771 0.979
H 2.638 -2.528 -2.662
N 0.746 1.985 0.601
C -3.059 0.244 2.144
SMILES: CC(=O)N[C@H]1NC(=O)[C@@H]1OC(C)=O